## Computed enthalpies of homolysis of CC(CC#N)CS(C)(=O)=O (gas phase, 298.15 K, from a machine-learned potential, ±2 kJ/mol)

bond: radicals formed; enthalpy of homolysis (kJ/mol)
C-C: [CH2]C(C)CS(C)(=O)=O + [C]#N; 513.2
C-H: [CH2]S(=O)(=O)CC(C)CC#N + hydrogen atom, [H]; 437.3
C-H: [CH2]C(CC#N)CS(C)(=O)=O + hydrogen atom, [H]; 432.7
C-H: CC([CH]S(C)(=O)=O)CC#N + hydrogen atom, [H]; 421.3
C-H: C[C](CC#N)CS(C)(=O)=O + hydrogen atom, [H]; 402.2
C-H: CC([CH]C#N)CS(C)(=O)=O + hydrogen atom, [H]; 396.5
C-C: C[CH]CC#N + [CH2]S(C)(=O)=O; 389.0
C-C: methyl radical, [CH3] + CS(=O)(=O)C[CH]CC#N; 373.0
C-C: C[CH]CS(C)(=O)=O + [CH2]C#N; 337.9
C-S: CC(CC#N)C[S](=O)=O + methyl radical, [CH3]; 303.8
C-S: [CH2]C(C)CC#N + C[S](=O)=O; 303.7